**Molecules in contact (computed, isolated molecules, best geometry found, against the relaxed molecules far apart, machine-learned potential, ±0.4 kJ/mol)**

pair	binding energy (kJ/mol)	closest contact
CCC(C)(C)C with c1ccsc1	13	H···H 2.84 Å
CCOC=O with O=c1cc[nH]c(=O)[nH]1	30	O···H 1.94 Å